Proton affinities, calculated (isolated molecules, 298.15 K, machine-learned potential, ±0.4 kcal/mol)

ONc1ccns1:

ion formed: atom, proton affinity (kcal/mol)
- ONc1cc[nH+]s1: N, 219.5
- O[NH2+]c1ccns1: N, 192.2

ONc1cn[nH]c1S:

- ONc1c[nH+][nH]c1S: N, 215.0
- O[NH2+]c1cn[nH]c1S: N, 205.6
- ONc1cn[nH]c1[SH2+]: S, 182.6